## Calculated bond strengths (gas phase, 298.15 K, some bonds left out, machine-learned potential, ±3 kJ/mol)

### CC(=O)NCOC(=O)c1cccc([N+](=O)[O-])c1

bond	radicals formed	bond dissociation enthalpy (kJ/mol)
C-H	CC(=O)NCOC(=O)c1[c]c([N+](=O)[O-])ccc1 + hydrogen atom, [H]	490
C-H	CC(=O)NCOC(=O)c1cc[c]c([N+](=O)[O-])c1 + hydrogen atom, [H]	484
C-H	CC(=O)NCOC(=O)c1[c]ccc([N+](=O)[O-])c1 + hydrogen atom, [H]	480
C-H	CC(=O)NCOC(=O)c1c[c]cc([N+](=O)[O-])c1 + hydrogen atom, [H]	476
N-H	CC(=O)[N]COC(=O)c1cccc([N+](=O)[O-])c1 + hydrogen atom, [H]	464
C-C	CC(=O)NCO[C]=O + O=[N+]([O-])c1c[c]ccc1	452
C-O	CC(=O)NC[O] + O=[C]c1cccc([N+](=O)[O-])c1	428
C-N	CC([NH])=O + [CH2]OC(=O)c1cccc([N+](=O)[O-])c1	414
C-H	[CH2]C(=O)NCOC(=O)c1cccc([N+](=O)[O-])c1 + hydrogen atom, [H]	412
C-N	acetyl radical, C[C]=O + [NH]COC(=O)c1cccc([N+](=O)[O-])c1	412
C-H	CC(=O)N[CH]OC(=O)c1cccc([N+](=O)[O-])c1 + hydrogen atom, [H]	412
C-C	methyl radical, [CH3] + O=[C]NCOC(=O)c1cccc([N+](=O)[O-])c1	375
C-O	[CH2]NC(C)=O + [O]C(=O)c1cccc([N+](=O)[O-])c1	369
C-N	CC(=O)NCOC(=O)c1c[c]ccc1 + O=[N+][O-]	304

### CC(=O)Nc1cccc(C(=O)OCBr)c1

bond	radicals formed	bond dissociation enthalpy (kJ/mol)
C-H	CC(=O)Nc1cc[c]c(C(=O)OCBr)c1 + hydrogen atom, [H]	479
C-H	CC(=O)Nc1[c]c(C(=O)OCBr)ccc1 + hydrogen atom, [H]	477
C-H	CC(=O)Nc1[c]ccc(C(=O)OCBr)c1 + hydrogen atom, [H]	471
C-H	CC(=O)Nc1c[c]cc(C(=O)OCBr)c1 + hydrogen atom, [H]	468
C-N	CC([NH])=O + O=C(OCBr)c1c[c]ccc1	457
C-C	CC(=O)Nc1c[c]ccc1 + O=[C]OCBr	451
C-H	[CH2]C(=O)Nc1cccc(C(=O)OCBr)c1 + hydrogen atom, [H]	412
C-H	CC(=O)Nc1cccc(C(=O)O[CH]Br)c1 + hydrogen atom, [H]	410
N-H	CC(=O)[N]c1cccc(C(=O)OCBr)c1 + hydrogen atom, [H]	406
C-O	CC(=O)Nc1cccc([C]=O)c1 + [O]CBr	401
C-C	methyl radical, [CH3] + O=[C]Nc1cccc(C(=O)OCBr)c1	367
C-O	CC(=O)Nc1cccc(C([O])=O)c1 + [CH2]Br	358
C-N	acetyl radical, C[C]=O + [NH]c1cccc(C(=O)OCBr)c1	349
C-Br	[CH2]OC(=O)c1cccc(NC(C)=O)c1 + bromine atom, [Br]	278

### CC(=O)Nc1cccc(C(=O)OCC#N)c1

bond	radicals formed	bond dissociation enthalpy (kJ/mol)
C-H	CC(=O)Nc1cc[c]c(C(=O)OCC#N)c1 + hydrogen atom, [H]	480
C-H	CC(=O)Nc1[c]c(C(=O)OCC#N)ccc1 + hydrogen atom, [H]	478
C-C	[CH2]OC(=O)c1cccc(NC(C)=O)c1 + [C]#N	477
C-H	CC(=O)Nc1[c]ccc(C(=O)OCC#N)c1 + hydrogen atom, [H]	476
C-H	CC(=O)Nc1c[c]cc(C(=O)OCC#N)c1 + hydrogen atom, [H]	473
C-N	CC([NH])=O + N#CCOC(=O)c1c[c]ccc1	462
C-C	CC(=O)Nc1c[c]ccc1 + N#CCO[C]=O	461
C-O	CC(=O)Nc1cccc([C]=O)c1 + N#CC[O]	422
N-H	CC(=O)[N]c1cccc(C(=O)OCC#N)c1 + hydrogen atom, [H]	410
C-H	[CH2]C(=O)Nc1cccc(C(=O)OCC#N)c1 + hydrogen atom, [H]	410
C-H	CC(=O)Nc1cccc(C(=O)O[CH]C#N)c1 + hydrogen atom, [H]	377
C-C	methyl radical, [CH3] + N#CCOC(=O)c1cccc(N[C]=O)c1	370
C-N	acetyl radical, C[C]=O + N#CCOC(=O)c1cccc([NH])c1	353
C-O	CC(=O)Nc1cccc(C([O])=O)c1 + [CH2]C#N	321

### CC(=O)Nc1cccc(C(=O)OCC(=O)O)c1

bond	radicals formed	bond dissociation enthalpy (kJ/mol)
C-H	CC(=O)Nc1[c]c(C(=O)OCC(=O)O)ccc1 + hydrogen atom, [H]	482
C-H	CC(=O)Nc1cc[c]c(C(=O)OCC(=O)O)c1 + hydrogen atom, [H]	479
C-H	CC(=O)Nc1[c]ccc(C(=O)OCC(=O)O)c1 + hydrogen atom, [H]	475
C-H	CC(=O)Nc1c[c]cc(C(=O)OCC(=O)O)c1 + hydrogen atom, [H]	473
O-H	CC(=O)Nc1cccc(C(=O)OCC([O])=O)c1 + hydrogen atom, [H]	465
C-N	CC([NH])=O + O=C(O)COC(=O)c1c[c]ccc1	461
C-C	CC(=O)Nc1c[c]ccc1 + O=[C]OCC(=O)O	458
C-O	CC(=O)Nc1cccc(C(=O)OC[C]=O)c1 + hydroxyl radical, [OH]	456
C-O	CC(=O)Nc1cccc([C]=O)c1 + [O]CC(=O)O	424
C-H	[CH2]C(=O)Nc1cccc(C(=O)OCC(=O)O)c1 + hydrogen atom, [H]	416
N-H	CC(=O)[N]c1cccc(C(=O)OCC(=O)O)c1 + hydrogen atom, [H]	409
C-H	CC(=O)Nc1cccc(C(=O)O[CH]C(=O)O)c1 + hydrogen atom, [H]	398
C-C	[CH2]OC(=O)c1cccc(NC(C)=O)c1 + O=[C]O	374
C-C	methyl radical, [CH3] + O=[C]Nc1cccc(C(=O)OCC(=O)O)c1	369
C-N	acetyl radical, C[C]=O + [NH]c1cccc(C(=O)OCC(=O)O)c1	351
C-O	CC(=O)Nc1cccc(C([O])=O)c1 + [CH2]C(=O)O	346

### CC(=O)Nc1cccc(C(=O)OCC(N)=O)c1

bond	radicals formed	bond dissociation enthalpy (kJ/mol)
C-H	CC(=O)Nc1cc[c]c(C(=O)OCC(N)=O)c1 + hydrogen atom, [H]	479
N-H	CC(=O)Nc1cccc(C(=O)OCC([NH])=O)c1 + hydrogen atom, [H]	477
C-H	CC(=O)Nc1c[c]cc(C(=O)OCC(N)=O)c1 + hydrogen atom, [H]	477
C-H	CC(=O)Nc1[c]ccc(C(=O)OCC(N)=O)c1 + hydrogen atom, [H]	474
C-H	CC(=O)Nc1[c]c(C(=O)OCC(N)=O)ccc1 + hydrogen atom, [H]	468
C-N	CC([NH])=O + NC(=O)COC(=O)c1c[c]ccc1	466
C-C	CC(=O)Nc1c[c]ccc1 + NC(=O)CO[C]=O	458
C-N	CC(=O)Nc1cccc(C(=O)OC[C]=O)c1 + amino radical, [NH2]	422
C-O	CC(=O)Nc1cccc([C]=O)c1 + NC(=O)C[O]	416
C-H	[CH2]C(=O)Nc1cccc(C(=O)OCC(N)=O)c1 + hydrogen atom, [H]	414
N-H	CC(=O)[N]c1cccc(C(=O)OCC(N)=O)c1 + hydrogen atom, [H]	409
C-H	CC(=O)Nc1cccc(C(=O)O[CH]C(N)=O)c1 + hydrogen atom, [H]	392
C-C	methyl radical, [CH3] + NC(=O)COC(=O)c1cccc(N[C]=O)c1	375
C-C	[CH2]OC(=O)c1cccc(NC(C)=O)c1 + N[C]=O	361
C-O	CC(=O)Nc1cccc(C([O])=O)c1 + [CH2]C(N)=O	359
C-N	acetyl radical, C[C]=O + [NH]c1cccc(C(=O)OCC(N)=O)c1	357

### CC(=O)Nc1cccc(C(=O)OCCN)c1

bond	radicals formed	bond dissociation enthalpy (kJ/mol)
C-H	CC(=O)Nc1[c]c(C(=O)OCCN)ccc1 + hydrogen atom, [H]	479
C-H	CC(=O)Nc1[c]ccc(C(=O)OCCN)c1 + hydrogen atom, [H]	475
C-H	CC(=O)Nc1c[c]cc(C(=O)OCCN)c1 + hydrogen atom, [H]	472
C-N	CC([NH])=O + NCCOC(=O)c1c[c]ccc1	461
C-C	CC(=O)Nc1c[c]ccc1 + NCCO[C]=O	451
N-H	CC(=O)Nc1cccc(C(=O)OCC[NH])c1 + hydrogen atom, [H]	422
C-O	CC(=O)Nc1cccc([C]=O)c1 + NCC[O]	421
C-H	[CH2]C(=O)Nc1cccc(C(=O)OCCN)c1 + hydrogen atom, [H]	413
C-H	CC(=O)Nc1cccc(C(=O)O[CH]CN)c1 + hydrogen atom, [H]	410
N-H	CC(=O)[N]c1cccc(C(=O)OCCN)c1 + hydrogen atom, [H]	407
C-H	CC(=O)Nc1cccc(C(=O)OC[CH]N)c1 + hydrogen atom, [H]	384
C-O	CC(=O)Nc1cccc(C([O])=O)c1 + [CH2]CN	379
C-C	methyl radical, [CH3] + NCCOC(=O)c1cccc(N[C]=O)c1	369
C-N	[CH2]COC(=O)c1cccc(NC(C)=O)c1 + amino radical, [NH2]	364
C-N	acetyl radical, C[C]=O + [NH]c1cccc(C(=O)OCCN)c1	352
C-C	[CH2]OC(=O)c1cccc(NC(C)=O)c1 + [CH2]N	346

### CC(=O)Nc1cccc(C(=O)OCCO)c1

bond	radicals formed	bond dissociation enthalpy (kJ/mol)
C-H	CC(=O)Nc1[c]c(C(=O)OCCO)ccc1 + hydrogen atom, [H]	478
C-H	CC(=O)Nc1cc[c]c(C(=O)OCCO)c1 + hydrogen atom, [H]	477
C-H	CC(=O)Nc1[c]ccc(C(=O)OCCO)c1 + hydrogen atom, [H]	474
C-H	CC(=O)Nc1c[c]cc(C(=O)OCCO)c1 + hydrogen atom, [H]	472
C-N	CC([NH])=O + O=C(OCCO)c1c[c]ccc1	461
C-C	CC(=O)Nc1c[c]ccc1 + O=[C]OCCO	452
O-H	CC(=O)Nc1cccc(C(=O)OCC[O])c1 + hydrogen atom, [H]	447
C-O	CC(=O)Nc1cccc([C]=O)c1 + [O]CCO	420
C-H	CC(=O)Nc1cccc(C(=O)O[CH]CO)c1 + hydrogen atom, [H]	414
C-H	[CH2]C(=O)Nc1cccc(C(=O)OCCO)c1 + hydrogen atom, [H]	410
N-H	CC(=O)[N]c1cccc(C(=O)OCCO)c1 + hydrogen atom, [H]	408
C-O	[CH2]COC(=O)c1cccc(NC(C)=O)c1 + hydroxyl radical, [OH]	399
C-H	CC(=O)Nc1cccc(C(=O)OC[CH]O)c1 + hydrogen atom, [H]	386
C-O	CC(=O)Nc1cccc(C([O])=O)c1 + [CH2]CO	378
C-C	methyl radical, [CH3] + O=[C]Nc1cccc(C(=O)OCCO)c1	370
C-C	[CH2]OC(=O)c1cccc(NC(C)=O)c1 + [CH2]O	364
C-N	acetyl radical, C[C]=O + [NH]c1cccc(C(=O)OCCO)c1	351

### CC(=O)Nc1cccc(C(=O)OCF)c1

bond	radicals formed	bond dissociation enthalpy (kJ/mol)
C-H	CC(=O)Nc1cc[c]c(C(=O)OCF)c1 + hydrogen atom, [H]	479
C-F	[CH2]OC(=O)c1cccc(NC(C)=O)c1 + fluorine atom, [F]	479
C-H	CC(=O)Nc1[c]c(C(=O)OCF)ccc1 + hydrogen atom, [H]	479
C-H	CC(=O)Nc1[c]ccc(C(=O)OCF)c1 + hydrogen atom, [H]	475
C-H	CC(=O)Nc1c[c]cc(C(=O)OCF)c1 + hydrogen atom, [H]	473
C-N	CC([NH])=O + O=C(OCF)c1c[c]ccc1	462
C-C	CC(=O)Nc1c[c]ccc1 + O=[C]OCF	452
C-H	CC(=O)Nc1cccc(C(=O)O[CH]F)c1 + hydrogen atom, [H]	424
C-H	[CH2]C(=O)Nc1cccc(C(=O)OCF)c1 + hydrogen atom, [H]	410
N-H	CC(=O)[N]c1cccc(C(=O)OCF)c1 + hydrogen atom, [H]	409
C-O	CC(=O)Nc1cccc([C]=O)c1 + [O]CF	398
C-O	CC(=O)Nc1cccc(C([O])=O)c1 + [CH2]F	393
C-C	methyl radical, [CH3] + O=[C]Nc1cccc(C(=O)OCF)c1	370
C-N	acetyl radical, C[C]=O + [NH]c1cccc(C(=O)OCF)c1	352